**Calculated reaction enthalpies from bond strengths (gas phase, 298.15 K, bond dissociation enthalpies in kJ/mol, machine-learned potential, ±2 kJ/mol)**

CONC(Cl)C(=O)O + N -> NCl + CONCC(=O)O: ΔH 119 kJ/mol
  broken: Cl-C in CONC(Cl)C(=O)O 279, N-H in N 449
  formed: Cl-N in NCl 256, C-H in CONCC(=O)O 353

COCc1cccc(P(C)(C)=O)c1 + C -> Cc1cccc(P(C)(C)=O)c1 + COC: ΔH 18 kJ/mol
  broken: C-C in COCc1cccc(P(C)(C)=O)c1 415, C-H in C 438
  formed: C-C in Cc1cccc(P(C)(C)=O)c1 433, C-H in COC 402

CCC#CCC + CCl -> CC#CCC + CCCl: ΔH -10 kJ/mol
  broken: C-C in CCC#CCC 517, C-Cl in CCl 350
  formed: C-C in CC#CCC 523, C-Cl in CCCl 354